Distorted molecules: computed positions (Å) and forces (eV/Å, ±0.009); atoms in the order of the SMILES, hydrogens last

CS/C(CBr)=N/O:

Energy above the relaxed shape: 0.219 eV

13
positions, forces
C 0.482 0.360 2.282 1.289 1.579 -1.093
S -0.839 0.769 1.165 -0.515 -0.028 -0.668
C -0.341 -0.027 -0.327 2.214 -0.710 1.592
C -1.234 0.166 -1.482 1.050 -1.032 -0.703
Br -0.642 1.664 -2.528 0.135 0.410 -0.295
N 0.799 -0.712 -0.305 -2.738 1.475 -0.038
O 0.993 -1.263 -1.567 1.747 -0.978 -0.002
H 0.571 -0.688 2.388 0.055 -0.989 0.392
H 1.434 0.772 1.847 -0.849 -0.495 0.536
H 0.251 0.906 3.185 -0.015 -0.202 0.329
H -1.178 -0.709 -2.140 -0.153 0.311 0.208
H -2.219 0.375 -1.182 -1.169 0.205 0.334
H 1.844 -1.732 -1.400 -1.051 0.454 -0.591

Bond to hydrogen, length, relaxed length, force on H away from its neighbour:
C1–H8 1.057 1.085 1.024
C1–H9 1.125 1.085 -1.107
C1–H10 1.080 1.088 0.176
C4–H11 1.096 1.083 -0.381
C4–H12 1.051 1.085 1.232
O7–H13 0.986 0.961 -1.223

C=CN[C@@H](C=C)C=O:

Energy above the relaxed shape: 3.167 eV

17
positions, forces
C 0.189 -2.213 0.165 0.111 -5.859 0.513
C 0.916 -1.386 0.877 0.420 0.854 -0.425
N 0.897 0.021 0.506 7.210 -4.687 11.596
C 0.316 0.549 -0.459 -2.086 5.009 -9.171
C -1.213 0.812 -0.474 1.479 0.173 -2.673
C -2.017 0.603 0.520 -1.825 0.545 -1.627
C 1.082 1.988 -0.793 1.955 -2.373 4.412
O 2.045 2.297 -0.018 -3.530 -0.259 -3.721
H -0.541 -2.014 -0.530 -1.235 1.206 -1.569
H 0.236 -3.449 0.238 0.181 3.463 0.477
H 1.567 -1.874 1.680 -0.631 1.813 -1.168
H 1.818 0.450 0.958 -2.936 -0.278 -1.743
H 0.675 0.021 -1.479 -1.349 0.647 0.984
H -1.674 1.108 -1.407 0.494 0.124 -0.450
H -1.478 0.281 1.287 1.039 -1.501 4.205
H -3.089 0.678 0.404 0.163 0.084 0.487
H 0.639 2.417 -1.684 0.538 1.041 -0.128

Bond to hydrogen, length, relaxed length, force on H away from its neighbour:
C1–H9 1.027 1.080 2.172
C1–H10 1.239 1.077 -3.420
C2–H11 1.143 1.083 -1.954
N3–H12 1.112 1.008 -3.247
C4–H13 1.203 1.104 -1.520
C5–H14 1.082 1.085 0.211
C6–H15 0.991 1.080 4.306
C6–H16 1.081 1.079 -0.208
C7–H17 1.084 1.102 0.297

C=C[C@H]1[C@@H]2[C@@H](c3ccccc3)[C@H]12:

Energy above the relaxed shape: 0.155 eV

24
positions, forces
C -3.830 -0.889 0.507 0.019 -0.019 -0.016
C -3.207 -1.819 -0.219 0.004 0.043 0.017
C -1.779 -1.770 -0.625 -0.035 0.004 0.021
C -1.136 -0.434 -0.831 0.012 -0.030 0.000
C 0.289 -0.825 -0.591 0.009 0.015 0.003
C 1.259 0.237 -0.193 -0.007 -0.016 0.015
C 1.738 1.130 -1.154 -0.008 -0.010 0.029
C 2.650 2.119 -0.810 0.026 0.040 -0.027
C 3.100 2.228 0.502 -0.020 -0.015 -0.076
C 2.635 1.341 1.464 -1.215 -0.256 -3.519
C 1.720 0.351 1.117 -0.022 0.007 -0.084
C -0.778 -1.247 0.363 0.015 0.014 0.006
H -3.318 -0.002 0.857 0.001 0.001 0.002
H -4.872 -0.996 0.768 0.001 -0.001 0.003
H -3.762 -2.688 -0.546 -0.011 -0.017 -0.007
H -1.456 -2.582 -1.271 0.006 -0.017 -0.018
H -1.588 0.539 -0.881 -0.012 0.020 0.002
H 0.701 -1.593 -1.245 0.000 -0.003 -0.006
H 1.385 1.048 -2.173 -0.004 -0.005 -0.021
H 3.009 2.806 -1.565 -0.011 -0.016 0.015
H 3.810 2.998 0.770 -0.006 -0.008 0.005
H 2.958 1.409 2.402 1.259 0.268 3.676
H 1.369 -0.344 1.868 0.004 0.009 -0.004
H -0.928 -1.020 1.404 -0.003 -0.009 -0.012

Bond to hydrogen, length, relaxed length, force on H away from its neighbour:
C1–H13 1.082 1.082 0.002
C1–H14 1.080 1.080 0.000
C2–H15 1.082 1.082 0.021
C3–H16 1.087 1.087 0.025
C4–H17 1.074 1.074 0.023
C5–H18 1.090 1.090 0.006
C7–H19 1.082 1.082 0.021
C8–H20 1.082 1.082 -0.024
C9–H21 1.081 1.081 -0.008
C10–H22 0.994 1.081 3.895
C11–H23 1.082 1.082 -0.010
C12–H24 1.076 1.076 -0.013